## Conformers, calculated (isolated molecules, atoms numbered as in the SMILES, hydrogens last, machine-learned potential, ±0.004 eV)

### CN/C=C\C(=O)n1ccnn1

conformer,shape,ΔE (eV)
1,C1-N2-C3-C4 179°; C3-C4-C5-O6 0°; C4-C5-N7-C8 -180°; hydrogen bond N2-H···O6 1.92 Å,0.000
2,C1-N2-C3-C4 -180°; C3-C4-C5-O6 2°; C4-C5-N7-C8 9°; hydrogen bond N2-H···O6 1.90 Å,0.267

### O=S(=O)(Nc1nnon1)c1cccc(C(F)(F)F)c1

conformer,shape,ΔE (eV)
1,O1-S2-N4-C5 48°; S2-N4-C5-N6 179°; O1-S2-C10-C11 -22°; C13-C14-C15-F16 -150°,0.000
2,O1-S2-N4-C5 49°; S2-N4-C5-N6 179°; O1-S2-C10-C11 158°; C13-C14-C15-F16 -26°,0.009
3,O1-S2-N4-C5 37°; S2-N4-C5-N6 -161°; O1-S2-C10-C11 157°; C13-C14-C15-F16 -75°,0.012
4,O1-S2-N4-C5 -158°; S2-N4-C5-N6 -40°; O1-S2-C10-C11 -24°; C13-C14-C15-F16 49°,0.021
5,O1-S2-N4-C5 -160°; S2-N4-C5-N6 -40°; O1-S2-C10-C11 -26°; C13-C14-C15-F16 -146°,0.024

### COC(=O)c1ccc2ccc(C(C)C)cc2n1

conformer,shape,ΔE (eV)
1,C1-O2-C3-O4 0°; O2-C3-C5-C6 180°; C10-C11-C12-C13 -61°,0.000
2,C1-O2-C3-O4 0°; O2-C3-C5-C6 180°; C10-C11-C12-C13 148°,0.017
3,C1-O2-C3-O4 0°; O2-C3-C5-C6 -180°; C10-C11-C12-C13 -117°,0.020
4,C1-O2-C3-O4 0°; O2-C3-C5-C6 0°; C10-C11-C12-C13 61°,0.062

### C[S@](=O)[C@H]1NC(=O)[C@@H]1C(C)(C)C

conformer,shape,ΔE (eV)
1,C1-S2-C4-N5 175°; C6-C8-C9-C10 -46°,0.000
2,C1-S2-C4-N5 61°; C6-C8-C9-C10 -46°,0.040
3,C1-S2-C4-N5 -47°; C6-C8-C9-C10 75°,0.079

### C[S@](=O)c1nccc(CC#N)n1

conformer,shape,ΔE (eV)
1,C1-S2-C4-N5 -67°; C7-C8-C9-C10 1°,0.000
2,C1-S2-C4-N5 -62°; C7-C8-C9-C10 1°,0.000
3,C1-S2-C4-N5 113°; C7-C8-C9-C10 1°,0.038

### CC(=O)N[C@]1(Cl)[C@H](CN[C@@H]2CNCS2)C[C@H]1OC(=O)c1ncon1

conformer,shape,ΔE (eV)
1,C1-C2-N4-C5 171°; C2-N4-C5-Cl6 -70°; C5-C7-C8-N9 50°; C7-C8-N9-C10 64°; C8-N9-C10-C11 -178°; hydrogen bond N4-H···N9 2.20 Å,0.000
2,C1-C2-N4-C5 -173°; C2-N4-C5-Cl6 69°; C5-C7-C8-N9 -52°; C7-C8-N9-C10 -171°; C8-N9-C10-C11 62°; hydrogen bond N4-H···O19 2.14 Å,0.029
3,C1-C2-N4-C5 177°; C2-N4-C5-Cl6 -75°; C5-C7-C8-N9 71°; C7-C8-N9-C10 -176°; C8-N9-C10-C11 -72°; hydrogen bond N4-H···N9 2.11 Å,0.079
4,C1-C2-N4-C5 164°; C2-N4-C5-Cl6 -69°; C5-C7-C8-N9 49°; C7-C8-N9-C10 175°; C8-N9-C10-C11 -66°; hydrogen bond N4-H···N9 2.14 Å,0.154
5,C1-C2-N4-C5 163°; C2-N4-C5-Cl6 -72°; C5-C7-C8-N9 47°; C7-C8-N9-C10 174°; C8-N9-C10-C11 -65°; hydrogen bond N4-H···N9 2.16 Å,0.210